## Conformers, calculated (gas phase, atoms numbered as in the SMILES, hydrogens last, from a machine-learned potential, ±0.4 kJ/mol)

### CC(=O)[C@@H]1CSC[C@H]1OC(F)(F)F

{"conformer": "1", "shape": "C1-C2-C4-C5 -50°; C7-C8-O9-C10 -102°; C8-O9-C10-F11 57°", "delta_e_kj_per_mol": 0.00}
{"conformer": "2", "shape": "C1-C2-C4-C5 -50°; C7-C8-O9-C10 -142°; C8-O9-C10-F11 -58°", "delta_e_kj_per_mol": 0.17}
{"conformer": "3", "shape": "C1-C2-C4-C5 -133°; C7-C8-O9-C10 -93°; C8-O9-C10-F11 57°", "delta_e_kj_per_mol": 3.16}

### C[Si](C)(C)[C@@H](N)c1nnsn1

{"conformer": "1", "shape": "C1-Si2-C5-N6 -171°; Si2-C5-N6-H22 70°; Si2-C5-C7-N8 84°", "delta_e_kj_per_mol": 0.00}
{"conformer": "2", "shape": "C1-Si2-C5-N6 -57°; Si2-C5-N6-H22 75°; Si2-C5-C7-N8 82°", "delta_e_kj_per_mol": 8.08}
{"conformer": "3", "shape": "C1-Si2-C5-N6 -177°; Si2-C5-N6-H22 -52°; Si2-C5-C7-N8 -68°", "delta_e_kj_per_mol": 13.89}

### CC[C@@](C)(CS(C)(=O)=O)c1nnoc1[C@H](O)OC

{"conformer": "1", "shape": "C1-C2-C3-C4 -170°; C2-C3-C5-S6 -165°; C3-C5-S6-C7 -154°; C2-C3-C10-N11 -65°; O13-C14-C15-O16 -99°; hydrogen bond O16-H···O9 1.93 Å", "delta_e_kj_per_mol": 0.00}
{"conformer": "2", "shape": "C1-C2-C3-C4 56°; C2-C3-C5-S6 70°; C3-C5-S6-C7 86°; C2-C3-C10-N11 159°; O13-C14-C15-O16 37°", "delta_e_kj_per_mol": 1.51}
{"conformer": "3", "shape": "C1-C2-C3-C4 62°; C2-C3-C5-S6 -167°; C3-C5-S6-C7 -156°; C2-C3-C10-N11 -42°; O13-C14-C15-O16 81°", "delta_e_kj_per_mol": 5.12}
{"conformer": "4", "shape": "C1-C2-C3-C4 -171°; C2-C3-C5-S6 -170°; C3-C5-S6-C7 89°; C2-C3-C10-N11 -63°; O13-C14-C15-O16 -103°; hydrogen bond O16-H···O8 1.88 Å", "delta_e_kj_per_mol": 6.12}
{"conformer": "5", "shape": "C1-C2-C3-C4 -178°; C2-C3-C5-S6 -61°; C3-C5-S6-C7 179°; C2-C3-C10-N11 -113°; O13-C14-C15-O16 42°", "delta_e_kj_per_mol": 7.38}

### CCN1CC[C@@]2(Cl)OCC[C@@H](O)[C@@]2(N)C1

{"conformer": "1", "shape": "C1-C2-N3-C4 -171°; C10-C11-O12-H30 159°; C11-C13-N14-H31 -177°; hydrogen bond O12-H···N3 1.97 Å", "delta_e_kj_per_mol": 0.00}
{"conformer": "2", "shape": "C1-C2-N3-C4 -70°; C10-C11-O12-H30 159°; C11-C13-N14-H31 -176°; hydrogen bond O12-H···N3 1.97 Å", "delta_e_kj_per_mol": 0.17}
{"conformer": "3", "shape": "C1-C2-N3-C4 -71°; C10-C11-O12-H30 160°; C11-C13-N14-H31 -50°; hydrogen bond O12-H···N3 1.98 Å", "delta_e_kj_per_mol": 3.70}
{"conformer": "4", "shape": "C1-C2-N3-C4 62°; C10-C11-O12-H30 159°; C11-C13-N14-H31 -50°; hydrogen bond O12-H···N3 1.97 Å", "delta_e_kj_per_mol": 7.53}

### CCN1CC[C@@]2(Cl)OCC[C@@H](O)[C@]2(N)C1

{"conformer": "1", "shape": "C1-C2-N3-C4 -67°; C10-C11-O12-H30 77°; C11-C13-N14-H31 85°; C2 on N3 equatorial; Cl7 on C6 axial; O8 on C6 equatorial; C11 on C13 equatorial; N14 on C13 axial; C5 on C6 equatorial; Cl7 on C6 axial; O12 on C11 equatorial; N14 on C13 axial; C15 on C13 equatorial; hydrogen bond O12-H···N14 2.19 Å; hydrogen bond N14-H···N3 2.27 Å", "delta_e_kj_per_mol": 0.00}
{"conformer": "2", "shape": "C1-C2-N3-C4 -169°; C10-C11-O12-H30 -58°; C11-C13-N14-H31 -155°; C2 on N3 equatorial; Cl7 on C6 axial; O8 on C6 equatorial; C11 on C13 equatorial; N14 on C13 axial; C5 on C6 equatorial; Cl7 on C6 axial; O12 on C11 equatorial; N14 on C13 axial; C15 on C13 equatorial; hydrogen bond N14-H···N3 2.28 Å; hydrogen bond N14-H···O12 2.24 Å", "delta_e_kj_per_mol": 20.37}
{"conformer": "3", "shape": "C1-C2-N3-C4 -68°; C10-C11-O12-H30 -58°; C11-C13-N14-H31 -155°; C2 on N3 equatorial; Cl7 on C6 axial; O8 on C6 equatorial; C11 on C13 equatorial; N14 on C13 axial; C5 on C6 equatorial; Cl7 on C6 axial; O12 on C11 equatorial; N14 on C13 axial; C15 on C13 equatorial; hydrogen bond N14-H···N3 2.28 Å; hydrogen bond N14-H···O12 2.24 Å", "delta_e_kj_per_mol": 20.46}
{"conformer": "4", "shape": "C1-C2-N3-C4 -67°; C10-C11-O12-H30 -161°; C11-C13-N14-H31 -154°; C2 on N3 equatorial; Cl7 on C6 axial; O8 on C6 equatorial; C11 on C13 equatorial; N14 on C13 axial; C5 on C6 equatorial; Cl7 on C6 axial; O12 on C11 equatorial; N14 on C13 axial; C15 on C13 equatorial; hydrogen bond N14-H···O12 2.28 Å", "delta_e_kj_per_mol": 21.06}
{"conformer": "5", "shape": "C1-C2-N3-C4 80°; C10-C11-O12-H30 76°; C11-C13-N14-H31 -157°; C2 on N3 axial; Cl7 on C6 axial; O8 on C6 equatorial; C11 on C13 equatorial; N14 on C13 axial; C5 on C6 equatorial; Cl7 on C6 axial; O12 on C11 equatorial; N14 on C13 axial; C15 on C13 equatorial; hydrogen bond O12-H···N14 2.20 Å", "delta_e_kj_per_mol": 26.82}

### CC(=O)[C@@H](Cl)n1nnnc1C(=O)NC(F)(F)F

{"conformer": "1", "shape": "C1-C2-C4-Cl5 26°; C2-C4-N6-N7 126°; N9-C10-C11-O12 178°; C10-C11-N13-C14 -180°; C11-N13-C14-F15 -61°", "delta_e_kj_per_mol": 0.00}
{"conformer": "2", "shape": "C1-C2-C4-Cl5 75°; C2-C4-N6-N7 -106°; N9-C10-C11-O12 -179°; C10-C11-N13-C14 179°; C11-N13-C14-F15 61°", "delta_e_kj_per_mol": 6.87}
{"conformer": "3", "shape": "C1-C2-C4-Cl5 59°; C2-C4-N6-N7 -99°; N9-C10-C11-O12 -177°; C10-C11-N13-C14 -179°; C11-N13-C14-F15 -179°", "delta_e_kj_per_mol": 7.51}
{"conformer": "4", "shape": "C1-C2-C4-Cl5 -21°; C2-C4-N6-N7 -42°; N9-C10-C11-O12 -180°; C10-C11-N13-C14 -179°; C11-N13-C14-F15 60°", "delta_e_kj_per_mol": 7.55}